**Weakest bonds (calculated, gas phase, 298.15 K, from a machine-learned potential, ±0.02 eV)**

molecule	weakest bond	bond dissociation enthalpy (eV)
OCOO	O-O	1.886
COOC(=O)CC1CCC1	O-O	1.588
COOCCCCS	O-O	1.662
OOCCc1cccs1	O-O	1.915
N#CC1CCN([N+](=O)[O-])C1	N-N	1.925
O=C(C[SiH3])OO	O-O	1.980
C=CCC(=O)COO	O-O	1.940